# Bond dissociation enthalpy by substituent (calculated, isolated molecules, 298.15 K, machine-learned potential, ±2 kJ/mol)

substituent: molecule | product | bond dissociation enthalpy (kJ/mol)
- cyclopropyl: c1ncc(C2CC2)cn1 | [c]1ncc(C2CC2)cn1 + [H] | 457.2
- formyl: O=Cc1cncnc1 | O=Cc1cn[c]nc1 + [H] | 457.7
- trifluoromethyl: FC(F)(F)c1cncnc1 | FC(F)(F)c1cn[c]nc1 + [H] | 458.7
- mercapto: Sc1cncnc1 | Sc1cn[c]nc1 + [H] | 458.8
- dimethylamino: CN(C)c1cncnc1 | CN(C)c1cn[c]nc1 + [H] | 460.0